Distorted molecules, calculated positions (Å), relaxed positions (Å), forces (eV/Å, ±0.009) and work on the way back, half of force times distance (eV). Atoms in the order of the SMILES, hydrogens last

**NCN(C=O)CCF**

{"atoms": ["N", "C", "N", "C", "O", "C", "C", "F", "H", "H", "H", "H", "H", "H", "H", "H", "H"],
 "positions": [[-0.3, 2.12, 0.39], [-0.74, 1.25, -0.67], [-0.5, -0.16, -0.4], [-1.56, -0.97, 0.03], [-1.52, -2.13, 0.28], [0.74, -0.93, -0.61], [1.54, -1.04, 0.66], [2.01, 0.24, 1.07], [0.65, 2.01, 0.65], [-0.88, 1.98, 1.26], [-1.7, 1.47, -0.97], [-0.04, 1.56, -1.51], [-2.54, -0.27, 0.05], [0.54, -1.82, -0.98], [1.27, -0.31, -1.4], [0.86, -1.42, 1.54], [2.36, -1.67, 0.55]],
 "relaxed_positions": [[-0.33, 2.14, 0.4], [-0.69, 1.25, -0.68], [-0.55, -0.18, -0.43], [-1.6, -0.92, 0.0], [-1.54, -2.1, 0.3], [0.73, -0.85, -0.59], [1.51, -0.99, 0.69], [1.97, 0.26, 1.11], [0.62, 1.97, 0.7], [-0.92, 1.99, 1.2], [-1.73, 1.43, -0.94], [-0.08, 1.49, -1.55], [-2.53, -0.34, 0.06], [0.54, -1.85, -0.97], [1.32, -0.3, -1.32], [0.9, -1.4, 1.48], [2.39, -1.62, 0.53]],
 "forces": [[-2.44, 0.63, 1.63], [4.81, 0.19, -0.18], [-1.95, -2.41, 0.41], [-1.34, 4.36, -0.96], [0.17, -1.51, 0.39], [1.19, 6.36, 0.42], [-2.21, 1.19, 2.25], [-0.26, -0.92, -0.47], [0.79, -0.37, -0.01], [0.85, 0.18, -1.26], [-2.03, 0.0, -0.29], [-0.91, -0.68, 0.39], [1.64, -1.56, 0.14], [-1.08, -4.04, -1.56], [0.02, -0.99, 1.01], [1.24, 0.59, -1.76], [1.49, -1.02, -0.15]],
 "work": [[0.05], [0.12], [0.07], [0.15], [-0.02], [0.25], [0.1], [-0.01], [0.0], [0.02], [0.03], [0.03], [0.06], [0.05], [0.04], [0.08], [0.0]]}

Sum of the work: 1.02 eV. Energy above the relaxed shape: 0.98 eV

**N#C/C=C/C=C/C=C\B(O)O**

{"atoms": ["N", "C", "C", "C", "C", "C", "C", "C", "B", "O", "O", "H", "H", "H", "H", "H", "H", "H", "H"],
 "positions": [[1.01, 2.18, 5.19], [1.29, 2.09, 4.18], [1.58, 1.71, 2.81], [0.77, 1.06, 2.04], [1.04, 0.81, 0.64], [0.27, 0.08, -0.22], [0.53, -0.21, -1.48], [-0.19, -0.87, -2.47], [-1.51, -1.59, -2.21], [-2.15, -2.29, -3.31], [-2.14, -1.57, -0.9], [2.53, 2.21, 2.47], [-0.14, 0.66, 2.38], [2.09, 1.2, 0.19], [-0.67, -0.28, 0.2], [1.53, 0.24, -1.92], [0.22, -1.01, -3.38], [-2.99, -2.61, -3.11], [-3.01, -1.96, -0.84]],
 "relaxed_positions": [[1.0, 2.26, 5.26], [1.26, 2.04, 4.15], [1.59, 1.78, 2.79], [0.78, 1.07, 1.98], [1.09, 0.79, 0.6], [0.26, 0.08, -0.19], [0.58, -0.2, -1.58], [-0.19, -0.9, -2.44], [-1.57, -1.57, -2.19], [-2.11, -2.22, -3.27], [-2.17, -1.51, -0.96], [2.53, 2.18, 2.43], [-0.15, 0.69, 2.38], [2.02, 1.18, 0.21], [-0.66, -0.31, 0.21], [1.52, 0.21, -1.93], [0.2, -1.0, -3.45], [-2.96, -2.63, -3.11], [-3.02, -1.96, -0.91]],
 "forces": [[-4.21, 1.93, 15.8], [3.87, -2.79, -16.05], [2.71, 3.12, 1.94], [-0.59, -1.07, -2.77], [3.19, 0.61, -1.43], [-2.04, 0.99, 5.78], [3.28, -0.24, -7.87], [-0.81, 0.54, 4.67], [-3.23, -1.61, 0.19], [3.33, 2.24, 1.55], [1.14, 0.15, -2.09], [-0.98, -0.88, -0.13], [-1.12, -0.36, 0.74], [-2.45, -0.74, 1.15], [-0.06, -0.11, -0.03], [-1.76, -0.82, 1.12], [1.48, -0.1, -2.86], [-1.96, -0.81, 0.55], [0.18, -0.06, -0.23]],
 "work": [[0.65], [0.25], [0.1], [0.07], [0.1], [0.1], [0.47], [0.06], [0.08], [0.18], [0.05], [0.02], [0.0], [0.1], [0.0], [0.02], [0.08], [-0.02], [0.01]]}

Sum of the work: 2.33 eV. Energy above the relaxed shape: 2.21 eV